**Electron affinities of radicals, calculated (gas phase, 298.15 K, from a machine-learned potential, ±0.02 eV)**

{"radical": "[CH2]C(=O)OCCCCCC(C)C", "anion": "[CH2-]C(=O)OCCCCCC(C)C", "electron_affinity_ev": 1.867}
{"radical": "[C]#CC1CCCC(C(=O)O)C1", "anion": "[C-]#CC1CCCC(C(=O)O)C1", "electron_affinity_ev": 3.449}
{"radical": "C#CC1CCC[C](C(=O)O)C1", "anion": "C#CC1CCC[C-](C(=O)O)C1", "electron_affinity_ev": 1.760}
{"radical": "C#CC1CCCC(C([O])=O)C1", "anion": "C#CC1CCCC(C(=O)[O-])C1", "electron_affinity_ev": 3.584}
{"radical": "[C]#Cc1ccc2c(N(C)C)c[nH]c2c1", "anion": "[C-]#Cc1ccc2c(N(C)C)c[nH]c2c1", "electron_affinity_ev": 2.946}
{"radical": "C#Cc1ccc2c(c1)[N]C=C2N(C)C", "anion": "C#Cc1ccc2c(N(C)C)c[n-]c2c1", "electron_affinity_ev": 2.147}
{"radical": "Cc1ccc2ccc(C([O])=O)nc2c1", "anion": "Cc1ccc2ccc(C(=O)[O-])nc2c1", "electron_affinity_ev": 3.595}